# Geometry of C1CC[C@@H]2CSCC[C@@]23CSCC[C@@H]3C1, C13H22S2, calculated (isolated molecules, Å, at the energy minimum)

Rotational constants (GHz): 0.592, 0.490, 0.319

37
C13H22S2
C 0.91 -1.51 2.38
H -0.89 -0.37 2.22
H 0.14 -2.20 -1.05
H 0.19 -1.41 -3.58
H 1.76 0.37 -1.05
H -1.79 -1.17 -0.48
H -1.89 3.35 1.93
H 3.21 -1.53 -0.47
C 2.53 -1.09 0.26
C -0.19 -0.86 1.54
H 0.63 0.14 -2.93
H 1.39 2.03 0.46
H 0.47 -2.23 3.07
C -1.77 -0.23 -1.02
H 1.64 -2.02 -1.89
C -0.90 0.79 -0.27
H 1.45 -0.77 2.98
C 1.05 1.32 1.21
C 0.79 -1.45 -1.51
C -1.39 -0.48 -2.48
H -0.72 3.50 0.62
C 0.30 0.17 0.51
H -2.81 0.13 -1.01
H 3.10 -0.35 0.82
C -1.83 1.64 0.61
S 0.12 2.23 2.46
H -2.34 1.01 1.33
H -1.99 -1.32 -2.84
H 1.94 0.97 1.74
H -1.68 0.38 -3.08
H -0.72 -1.67 1.04
C 0.09 -0.78 -2.70
H -0.45 1.47 -1.01
C 1.34 -0.46 -0.47
H -2.60 2.05 -0.05
S 2.08 -2.44 1.37
C -1.17 2.80 1.33